# Isomers, calculated (gas phase, 298.15 K)

## C19H31FN2O (±0.014 eV)

isomer	enthalpy above the lowest of these (eV)
CCN(C)c1ccc(F)c(OC[C@H]2CCC[C@@]2(CN)C(C)C)c1	0.000
CCN(C)c1ccc(F)c(OC[C@H]2CCC[C@]2(CN)C(C)C)c1	0.078

## C13H16O2 (±0.011 eV)

isomer	enthalpy above the lowest of these (eV)
O=C(O)[C@H]1CCC[C@@H]1Cc1ccccc1	0.000
O=C(O)[C@H]1CCC[C@H]1Cc1ccccc1	0.044

## C10H13NO2 (±0.02 eV)

isomer	enthalpy above the lowest of these (eV)
COC(=O)[C@H]1CCC=C[C@@H]1CC#N	0.000
COC(=N)Cc1ccc(OC)cc1	0.443
CO[C@H](Cc1ccc(C)cc1)N=O	2.344

## C9H14O3S (±0.01 eV)

isomer	enthalpy above the lowest of these (eV)
C=C[C@H](OC(=O)C[S@@](C)=O)C(=C)C	0.000
C=C[C@H](OC(=O)C[S@](C)=O)C(=C)C	0.041

## C5H10N2O3 (±0.009 eV)

isomer	enthalpy above the lowest of these (eV)
CO/C=C\N(C)C[N+](=O)[O-]	0.000
CO/C=C/N(C)C[N+](=O)[O-]	0.072

## C8H15NO2S (±0.02 eV)

isomer	enthalpy above the lowest of these (eV)
CN(C)[C@H]1CCSC[C@@H]1C(=O)O	0.000
CC(C)N1CC[C@H](C(=O)O)SC1	0.132
CN(C)[C@H]1CCS[C@@H](C(=O)O)C1	0.203
COC(=O)C1CCN(SC)CC1	0.540
CS(=O)(=O)[C@H]1CC[C@H](/C=C\N)C1	0.858
CO/C(CCC(C)=O)=N/CSC	0.928
C=CC1CCN(S(C)(=O)=O)CC1	0.991
C=C[C@H]1C[C@H](C)[C@@H](S(C)(=O)=O)N1	1.182
C=C(C)CC(=O)N(C)C[S@](C)=O	1.341
CS(=O)(=O)[C@H]1CCC[C@H]2N[C@H]2C1	1.420
CN(C)[C@H]1CCC=C1S(C)(=O)=O	1.527
CS(=O)(=O)[C@H]1CCN(C2CC2)C1	1.728